# Electron affinities of radicals, computed (gas phase, 298.15 K, machine-learned potential, ±3 kJ/mol)

radical: anion, electron affinity (kJ/mol)
C#CCc1cccc(OP([O])(=O)O)c1: C#CCc1cccc(OP(=O)([O-])O)c1, 456
CC#Cc1cccc(OP([O])(=O)O)c1: CC#Cc1cccc(OP(=O)([O-])O)c1, 451
[CH2]C(=O)Nc1cccc(OP(=O)(O)O)c1: [CH2-]C(=O)Nc1cccc(OP(=O)(O)O)c1, 258
CC(=O)[N]c1cccc(OP(=O)(O)O)c1: CC(=O)[N-]c1cccc(OP(=O)(O)O)c1, 336
CC(=O)Nc1cccc(OP([O])(=O)O)c1: CC(=O)Nc1cccc(OP(=O)([O-])O)c1, 461
CC(=O)Oc1cccc(OP([O])(=O)O)c1: CC(=O)Oc1cccc(OP(=O)([O-])O)c1, 460